# Geometry, computed (gas phase, Å, at the energy minimum)

40
C16H23N
H -2.595 -0.668 -0.146
H -4.064 -0.101 1.774
C -1.381 2.064 2.068
C 2.534 -1.098 -3.394
H -0.546 -1.568 1.917
C 0.989 -0.042 -1.822
C -2.327 -0.952 0.877
C 1.386 -0.380 -3.108
H 1.763 -0.306 2.635
H -2.633 1.580 0.376
C 2.890 -1.147 -0.974
H -0.319 0.441 3.006
H 3.520 -1.488 -0.168
H -3.497 2.146 1.779
H -0.486 -0.350 -4.288
H 2.046 -1.757 1.659
C 0.204 0.307 -3.761
H -0.268 1.768 -2.116
C 1.730 -0.396 -0.687
H -0.468 -1.741 0.171
C -0.251 0.695 -2.311
H -2.760 -1.941 1.040
C -0.024 0.233 0.881
H 2.845 -1.356 -4.396
H -2.697 -0.159 2.861
H -0.390 0.811 0.034
H 0.451 1.155 -4.399
H 0.710 1.671 2.299
N 1.397 -0.020 0.610
H -1.582 2.419 3.081
H -1.207 0.265 -2.011
C 2.134 -0.665 1.680
C 3.275 -1.474 -2.276
H 4.183 -2.048 -2.404
H 3.189 -0.406 1.618
C -0.201 1.092 2.137
C -2.985 0.049 1.826
C -2.673 1.504 1.466
C -0.809 -1.080 0.973
H -1.084 2.943 1.491

Structure: CN(c1cccc2c1CC2)C1CCCCCC1

46
C18H24N2O2
H -2.896 0.245 -3.710
C -3.021 1.845 -1.316
O -1.806 4.818 -2.992
C -2.333 0.538 -1.650
N -0.313 -1.681 0.536
H -4.015 1.914 -1.756
C -1.846 0.959 0.642
H -2.307 5.355 -3.610
C 2.108 -1.075 0.291
C -1.702 -1.370 -2.924
C -2.360 -0.149 -2.857
H 0.496 0.187 0.844
H 2.463 -2.093 0.470
H -1.186 3.128 -1.484
H -1.999 0.402 1.567
H 0.035 -0.810 3.039
H 0.304 -3.412 1.509
C -0.035 -3.105 0.522
H -0.523 -2.833 -1.911
H 2.203 -0.133 4.103
H 1.706 1.011 2.872
H 3.772 -1.211 2.510
H -3.978 1.280 0.528
H -0.954 -3.642 0.298
C -1.018 -1.877 -1.821
H 0.725 -3.407 -0.208
H 1.949 -0.963 -0.785
H 4.125 0.498 2.630
C -2.215 2.999 -1.818
H -3.077 2.789 0.676
C 0.987 -0.987 2.538
O 5.510 -0.600 0.493
C 4.443 -0.311 0.008
C -0.962 -1.174 -0.611
C -1.646 0.049 -0.544
C 3.175 -0.093 0.790
C 0.788 -0.846 1.033
C -3.067 1.797 0.228
C 3.374 -0.216 2.292
N -2.731 3.817 -2.645
H 2.834 0.922 0.542
C 2.055 -0.014 3.029
H -0.978 1.607 0.800
H 4.337 -0.209 -1.089
H -1.718 -1.943 -3.841
H 1.298 -2.007 2.780

Structure: CN(c1cccc2c1CC[C@H]2/C=N/O)[C@H]1CCC[C@@H](C=O)C1

46
C18H24N2O2
C -0.393 4.642 -0.848
C -0.733 3.209 -0.632
H 2.904 -0.517 -1.788
C 2.189 0.272 -1.599
C -0.361 -2.066 -0.617
N 1.593 -0.982 0.381
C 2.076 1.352 -2.468
H -0.158 3.405 1.436
H -0.219 -4.834 2.149
H -1.660 3.000 -1.174
H 2.713 1.406 -3.340
H -0.130 1.054 1.897
C 1.387 0.163 -0.462
C -2.678 -2.088 0.288
C 0.467 1.182 -0.204
H 1.267 -2.878 2.310
C -0.885 2.833 0.854
H -1.876 3.057 1.242
C 1.142 2.355 -2.224
C 0.349 2.255 -1.090
O -0.634 6.671 -1.669
H 1.433 -3.625 0.726
H -0.643 -1.141 -1.123
H 1.789 -0.110 2.329
H -1.272 7.102 -2.242
H -1.410 0.725 0.741
C -0.503 -3.901 1.663
C -1.608 -2.922 -0.373
H 2.815 -1.519 2.005
O -3.324 -2.412 1.254
H 0.321 -2.596 -1.286
H -2.028 -3.169 -1.356
C 2.378 -0.629 1.560
H 0.488 5.065 -0.368
H -0.287 -1.209 1.356
H 1.039 3.195 -2.898
H 3.189 0.026 1.251
H -1.143 -3.361 2.364
H -0.703 -4.852 -0.256
C -1.291 -4.199 0.393
H -2.860 -1.109 -0.200
N -1.130 5.360 -1.598
H -2.216 -4.721 0.637
C -0.524 1.342 0.925
C 0.387 -1.761 0.679
C 0.746 -3.073 1.373

Structure: CN(c1cccc2c1CC[C@H]2/C=N/O)[C@@H]1CCC[C@@H](C=O)C1

54
C20H30N2S2
H 4.452 3.273 -1.319
C 0.181 -2.042 1.346
H 3.739 1.739 -1.804
H -3.240 0.610 -1.269
C -2.436 0.177 -1.869
H -1.325 0.867 0.190
N 0.562 0.332 1.849
H 0.993 4.882 1.395
C -0.341 0.547 2.963
H 2.960 4.646 -0.097
S -4.842 -2.226 -2.324
H 0.177 1.101 3.742
C 2.338 1.370 0.538
H 0.727 -0.522 -0.025
H -0.151 2.901 2.258
H 5.459 -0.465 0.536
H -4.951 0.166 -2.553
H -2.467 -0.942 -3.603
H 0.152 -3.034 -0.581
C -1.331 -0.221 0.316
C 5.279 1.527 -0.337
C -4.410 -0.619 -3.081
H 5.878 1.110 -1.147
H 4.815 0.751 1.638
H -2.106 -0.443 1.056
C 1.183 1.486 1.341
C 1.371 3.901 1.144
C -2.402 -2.226 -0.913
H -2.226 -4.110 0.057
C 2.953 2.503 -0.009
C 0.723 2.774 1.638
H -4.224 -1.227 -0.217
H -0.634 -0.416 3.374
C -3.927 -2.122 -0.768
H 1.235 -2.212 1.570
C 4.816 0.411 0.603
H -4.295 -2.976 -0.198
C 0.059 -0.614 0.833
H -0.364 -2.143 2.289
C -1.684 -0.868 -1.031
H -1.734 0.992 -2.065
H -0.044 -4.084 0.799
H -0.739 -1.062 -1.552
H -1.255 1.093 2.699
C -0.339 -3.116 0.394
H 5.923 2.204 0.226
C 2.472 3.771 0.313
S 3.134 -0.183 0.265
H -2.308 -2.772 1.173
H -2.215 -2.768 -1.844
N -3.026 -0.245 -3.131
C -1.860 -3.096 0.228
H -4.816 -0.689 -4.089
C 4.107 2.308 -0.948

Structure: CN(c1cccc2c1SCCC2)[C@H]1CCC[C@H]2CSCNC[C@H]2C1

54
C20H30N2S2
C -4.162 -1.323 0.531
H -0.313 -5.158 -1.671
H 0.491 1.319 0.278
H 2.257 -1.029 2.154
C 0.383 -3.382 -0.680
H 1.423 -3.531 -0.941
H 0.677 4.586 -1.599
C -0.587 -4.290 -1.088
C 2.475 0.567 -0.013
H -0.105 2.081 -2.145
H 3.003 0.328 0.910
C -3.381 -0.713 1.680
H -4.359 -3.225 -0.464
H 2.443 -2.594 1.335
H -0.062 -0.155 -1.456
H 1.273 4.303 1.998
C 1.722 -1.822 1.638
C 1.502 1.733 0.221
C -3.766 -2.778 0.334
H -4.004 -3.333 1.246
C 0.817 4.029 -0.671
H 3.253 0.870 -0.717
H -3.978 -0.754 -0.382
S -0.852 3.859 -0.000
H -3.529 -1.297 2.589
H 1.829 1.517 2.303
H 2.603 2.975 -1.125
H 1.019 -2.264 2.343
C 0.020 -2.261 0.055
H 2.826 2.768 1.587
S -1.609 -0.577 1.336
C -2.306 -2.960 0.005
C 1.458 0.729 -2.680
C 1.817 2.348 1.592
C -0.454 3.279 1.732
H -0.782 2.244 1.813
C -1.914 -4.068 -0.748
H 2.612 -1.398 -0.833
H 1.069 0.560 -3.686
H 1.400 4.670 -0.012
H 2.547 0.697 -2.772
H 1.195 2.825 -3.056
C 1.807 -0.698 -0.548
H 0.860 -1.317 -2.375
H -3.699 0.310 1.879
C -1.320 -2.051 0.413
H -1.068 3.897 2.382
C 0.984 2.118 -2.249
N 0.971 -1.290 0.507
C 0.951 -0.404 -1.787
H -5.229 -1.262 0.751
C 1.549 2.714 -0.956
H -2.676 -4.764 -1.075
N 0.914 3.370 2.118

Structure: CN(c1cccc2c1SCCC2)[C@H]1CCC[C@H]2CSCNC[C@@H]2C1

44
C17H20N2O3S2
C -0.203 1.501 3.002
H -0.912 -2.649 -0.256
H -0.627 -2.165 -2.363
C 1.751 0.312 1.393
C -2.917 0.992 2.527
H -3.288 2.298 4.210
H 2.126 -2.089 -0.394
H -0.518 -0.643 -4.484
H 1.009 -1.399 -3.986
S 0.918 0.954 -3.408
H 0.950 1.452 -1.053
O -2.718 -1.142 -1.197
C -0.352 -2.114 0.506
C -1.970 0.408 1.721
H 2.528 -0.125 0.788
H 1.449 2.411 4.054
H 1.692 -2.562 -2.031
C 1.170 1.754 3.241
H -0.989 -2.032 1.383
H 3.081 -0.833 -2.987
H -2.019 1.876 -2.110
H 0.533 -2.697 0.788
H -3.965 0.790 2.351
C 0.650 -0.756 -1.270
C 1.299 0.616 -1.649
C -0.381 -1.101 -2.367
S -2.009 -0.336 -2.142
N -1.733 1.131 -1.494
C 1.883 -1.708 -1.382
H -0.898 2.739 4.622
H 3.171 1.353 2.635
H -2.276 -0.258 0.926
H 3.991 -1.076 -1.481
C -1.205 2.089 3.813
C -0.587 0.652 1.931
C -2.534 1.844 3.584
C 0.428 0.067 1.104
N -0.015 -0.771 0.039
C 0.229 -0.694 -3.698
C 3.018 -0.825 -1.895
O 2.682 0.479 -1.442
C 2.122 1.169 2.452
O -2.546 -0.127 -3.452
H -2.019 1.217 -0.529

Structure: CN(c1cccc2ccccc12)[C@]12CCO[C@H]1SC[C@@H]2S(N)(=O)=O